Enthalpies of isomers of C6H11NO2 (computed, gas phase, 298.15 K, from a machine-learned potential, ±0.19 kcal/mol)

isomer	relative enthalpy (kcal/mol)
C=C[C@@H](O)N/C=C/CO	0.0
C=C[C@@H](O)N/C=C\CO	0.8